Bonds broken and formed, calculated (isolated molecules, 298.15 K, bond dissociation enthalpies in kJ/mol, ±2 kJ/mol)

C#Cc1cnc(Br)nc1 + chlorine, ClCl -> Clc1cnc(Br)nc1 + chloroacetylene, C#CCl; broken C-C in C#Cc1cnc(Br)nc1 590.8, Cl-Cl in chlorine, ClCl 242.0; formed C-Cl in Clc1cnc(Br)nc1 404.9, C-Cl in chloroacetylene, C#CCl 458.6; ΔH 832.8 - 863.5 = -30.7 kJ/mol

C#Cc1cnc(C#N)nc1 + chloromethane, CCl -> Cc1cnc(C#N)nc1 + chloroacetylene, C#CCl; broken C-C in C#Cc1cnc(C#N)nc1 589.8, C-Cl in chloromethane, CCl 349.7; formed C-C in Cc1cnc(C#N)nc1 446.5, C-Cl in chloroacetylene, C#CCl 458.6; ΔH 939.5 - 905.1 = 34.4 kJ/mol